Conformers of C[C@@]1(COc2nnc3ccc(CO)nc3n2)CCC[C@H]1S(C)(=O)=O, calculated (gas phase, atoms numbered as in the SMILES, hydrogens last, from a machine-learned potential, ±0.1 kcal/mol)

| conformer | shape | relative energy (kcal/mol) |
| --- | --- | --- |
| 1 | C1-C2-C3-O4 -176°; C2-C3-O4-C5 179°; C3-O4-C5-N6 -176°; C10-C11-C12-O13 -179°; C11-C12-O13-H34 -2°; hydrogen bond O13-H···N14 1.99 Å | 0.00 |
| 2 | C1-C2-C3-O4 -168°; C2-C3-O4-C5 114°; C3-O4-C5-N6 47°; C10-C11-C12-O13 -174°; C11-C12-O13-H34 -8°; hydrogen bond O13-H···N14 2.00 Å | 1.17 |
| 3 | C1-C2-C3-O4 64°; C2-C3-O4-C5 180°; C3-O4-C5-N6 178°; C10-C11-C12-O13 179°; C11-C12-O13-H34 1°; hydrogen bond O13-H···N14 1.99 Å | 1.46 |
| 4 | C1-C2-C3-O4 177°; C2-C3-O4-C5 -180°; C3-O4-C5-N6 -177°; C10-C11-C12-O13 -179°; C11-C12-O13-H34 -2°; hydrogen bond O13-H···N14 1.99 Å | 2.35 |
| 5 | C1-C2-C3-O4 -176°; C2-C3-O4-C5 177°; C3-O4-C5-N6 6°; C10-C11-C12-O13 -2°; C11-C12-O13-H34 179° | 4.00 |